## Electron affinities of radicals, computed (isolated molecules, 298.15 K, ±0.5 kcal/mol)

radical: anion | electron affinity (kcal/mol)
[NH]Cc1cccc(CCCO)c1: [NH-]Cc1cccc(CCCO)c1 | 25.4
COC1CCCC(N(C)C)[N]1: COC1CCCC(N(C)C)[N-]1 | 31.2
[CH2]C(=O)NN1CCN(Cl)CC1: [CH2-]C(=O)NN1CCN(Cl)CC1 | 41.6
Nc1cccc(C(=O)N[CH]C=O)c1: Nc1cccc(C(=O)N[CH-]C=O)c1 | 45.0
[NH]c1cccc(C(=O)NCC=O)c1: [NH-]c1cccc(C(=O)NCC=O)c1 | 47.3
CC(=O)[N]N1CCN(Cl)CC1: CC(=O)[N-]N1CCN(Cl)CC1 | 49.7
NCc1cccc(CCC[O])c1: NCc1cccc(CCC[O-])c1 | 51.4
Nc1cccc(C(=O)[N]CC=O)c1: Nc1cccc(C(=O)[N-]CC=O)c1 | 75.8
O=[N+]([O-])C1=NC=C[N]1: O=[N+]([O-])c1ncc[n-]1 | 86.6